Vibrations (calculated, isolated molecules, harmonic)

C=CCS/C=C/[S@@](C)=O, C6H10OS2

Vibrational wavenumbers, cm⁻¹: 21, 55, 80, 102, 129, 202, 222, 242, 269, 298, 354, 385, 410, 484, 605, 690, 745, 755, 768, 844, 898, 947, 949, 960, 961, 974, 1014, 1102, 1113, 1177, 1238, 1260, 1292, 1323, 1328, 1450, 1453, 1470, 1478, 1613, 1688, 3042, 3061, 3119, 3146, 3147, 3150, 3159, 3169, 3183, 3243
Zero-point energy: 387 kJ/mol
Entropy at 298.15 K (vibrations below 60 cm^-1 counted as 60): 446.0 J/(mol K)
Rotational constants (GHz): 1.975, 0.588, 0.496

C=CCS/C=C/[N+](=O)[O-], C5H7NO2S

Vibrational wavenumbers, cm⁻¹: 32, 60, 85, 124, 141, 226, 249, 312, 334, 411, 530, 606, 698, 735, 760, 832, 872, 910, 951, 958, 961, 990, 1016, 1105, 1220, 1239, 1262, 1292, 1324, 1381, 1450, 1480, 1570, 1649, 1688, 3065, 3122, 3146, 3171, 3182, 3243, 3258
Zero-point energy: 309 kJ/mol
Entropy at 298.15 K (vibrations below 60 cm^-1 counted as 60): 417.7 J/(mol K)
Rotational constants (GHz): 2.501, 0.690, 0.557

C=CCS/C=C/[SiH3], C5H10SSi

Vibrational wavenumbers, cm⁻¹: 27, 60, 86, 129, 138, 193, 259, 291, 348, 411, 609, 628, 631, 759, 784, 803, 826, 897, 940, 949, 951, 959, 978, 982, 1016, 1104, 1209, 1238, 1260, 1317, 1323, 1448, 1476, 1592, 1687, 2242, 2245, 2248, 3057, 3113, 3131, 3143, 3147, 3169, 3240
Zero-point energy: 341 kJ/mol
Entropy at 298.15 K (vibrations below 60 cm^-1 counted as 60): 415.9 J/(mol K)
Rotational constants (GHz): 2.808, 0.821, 0.662